Reaction thermochemistry, computed (isolated molecules, 298.15 K, ±0.6 kcal/mol):

reaction: type | ΔH (kcal/mol) | Gibbs energy of reaction (kcal/mol)
COCOCCC(C)=O + hydrogen cyanide, C#N = COCOCCC(C)(O)C#N: addition of hydrogen cyanide to the carbonyl group | -10.7 | 0.8
COCOCCCO = COCOCCC=O + hydrogen, [H][H]: loss of hydrogen from the alcohol | 18.7 | 9.3
COCOCCO + methane, C = CCOCOC + methanol, CO: exchange of groups with methane | 7.1 | 4.1
COCOCCl + water, O = COCOCO + hydrogen chloride, Cl: exchange of chlorine for hydroxyl | 0.7 | 1.8
COCOCN(C)C + chlorine, ClCl = CN(C)COCOCCl + hydrogen chloride, Cl: chlorination of a saturated carbon | -31.7 | -30.8
COCOCNC(C)=O + chlorine, ClCl = COCOC(Cl)NC(C)=O + hydrogen chloride, Cl: chlorination of a saturated carbon | -30.4 | -30.0
COCOCOC(C)=O + methane, C = ethane, CC + COCOCOC=O: exchange of groups with methane | 10.0 | 9.8
COCOCS(C)(=O)=O + chlorine, ClCl = COC(Cl)OCS(C)(=O)=O + hydrogen chloride, Cl: chlorination of a saturated carbon | -31.9 | -31.1